# Molecules in contact (computed, gas phase, best geometry found, against the relaxed molecules far apart, ±0.004 eV)

pair	energy gained on contact (eV)
CC(=O)SCBr with methyl formate, COC=O	0.239
Br/C=C/C1CC1 with ethanol, CCO	0.199